Calculated reaction enthalpies from bond strengths (isolated molecules, 298.15 K, bond dissociation enthalpies in kcal/mol, from a machine-learned potential, ±0.5 kcal/mol):

CC(C)(C)CC(N)C(=O)O + bromine (BrBr) → CC(C)(C)CC(Br)C(=O)O + NBr; broken C-N in CC(C)(C)CC(N)C(=O)O 77.4, Br-Br in bromine (BrBr) 46.0; formed C-Br in CC(C)(C)CC(Br)C(=O)O 59.8, N-Br in NBr 52.1; ΔH 123.4 - 111.9 = 11.5 kcal/mol

COCC=NCC(=O)O + hydrogen sulfide (S) → methanethiol (CS) + O=C(O)CN=CCO; broken C-O in COCC=NCC(=O)O 84.6, S-H in hydrogen sulfide (S) 90.9; formed C-S in methanethiol (CS) 74.4, O-H in O=C(O)CN=CCO 108.2; ΔH 175.5 - 182.6 = -7.1 kcal/mol